Enthalpies of isomers of C11H12N4O3S (computed, gas phase, 298.15 K, ±1.2 kJ/mol):

| isomer | ΔH relative to the lowest isomer listed (kJ/mol) |
| --- | --- |
| N#C[C@H]1NCCC[C@@H]1C(=O)Cc1sncc1[N+](=O)[O-] | 0 |
| N#C[C@H]1NCCC[C@H]1C(=O)Cc1sncc1[N+](=O)[O-] | 0 |